## Calculated conformers (isolated molecules, atoms numbered as in the SMILES, hydrogens last, from a machine-learned potential, ±0.4 kJ/mol)

### OCC[C@H]1COCc2c1ccc(B(O)O)c2O

conformer: shape | energy above the lowest (kJ/mol)
- 1: H18-O1-C2-C3 174°; O1-C2-C3-C4 174°; C2-C3-C4-C5 70°; C11-C12-B13-O14 -1°; C12-B13-O14-H30 0°; hydrogen bond O17-H···O15 1.81 Å | 0.0
- 2: H18-O1-C2-C3 -177°; O1-C2-C3-C4 -59°; C2-C3-C4-C5 -179°; C11-C12-B13-O14 -1°; C12-B13-O14-H30 179°; hydrogen bond O17-H···O15 1.85 Å | 4.1
- 3: H18-O1-C2-C3 178°; O1-C2-C3-C4 59°; C2-C3-C4-C5 68°; C11-C12-B13-O14 -1°; C12-B13-O14-H30 -180°; hydrogen bond O17-H···O15 1.84 Å | 6.0
- 4: H18-O1-C2-C3 65°; O1-C2-C3-C4 61°; C2-C3-C4-C5 73°; C11-C12-B13-O14 180°; C12-B13-O14-H30 -180°; hydrogen bond O17-H···O14 1.84 Å | 6.8

### O=C(Oc1ccnc(CNc2cnncn2)c1)c1ccccn1

- 1: O1-C2-O3-C4 -1°; C2-O3-C4-C5 137°; N7-C8-C9-N10 -2°; C8-C9-N10-C11 177°; C9-N10-C11-C12 -178° | 0.0
- 2: O1-C2-O3-C4 4°; C2-O3-C4-C5 54°; N7-C8-C9-N10 -1°; C8-C9-N10-C11 -175°; C9-N10-C11-C12 179° | 0.4
- 3: O1-C2-O3-C4 -3°; C2-O3-C4-C5 130°; N7-C8-C9-N10 -70°; C8-C9-N10-C11 -71°; C9-N10-C11-C12 166° | 5.0
- 4: O1-C2-O3-C4 -2°; C2-O3-C4-C5 -45°; N7-C8-C9-N10 -54°; C8-C9-N10-C11 -75°; C9-N10-C11-C12 167° | 5.7

### C#Cc1cc(C=O)ccc1CC

- 1: C4-C5-C6-O7 -180°; C9-C10-C11-C12 -95° | 0.0
- 2: C4-C5-C6-O7 180°; C9-C10-C11-C12 0° | 3.2

### CC(=O)Nc1cccc([N+](=O)[O-])c1F

- 1: C1-C2-N4-C5 -176°; C2-N4-C5-C6 -2°; C8-C9-N10-O11 -149° | 0.0
- 2: C1-C2-N4-C5 3°; C2-N4-C5-C6 -44°; C8-C9-N10-O11 -149° | 19.4
- 3: C1-C2-N4-C5 178°; C2-N4-C5-C6 -118°; C8-C9-N10-O11 32° | 20.2
- 4: C1-C2-N4-C5 -3°; C2-N4-C5-C6 -123°; C8-C9-N10-O11 145° | 21.2

### Oc1n[nH]nc1F

- 1: H8-O1-C2-N3 -1° | 0.0
- 2: H8-O1-C2-N3 -180° | 5.9

### CO[C@H]1CNN(C(=O)NC2CNC2)[C@H]1C(=O)O

- 1: C1-O2-C3-C4 131°; N5-N6-C7-O8 -170°; N6-C7-N9-C10 174°; C7-N9-C10-C11 119°; N6-C14-C15-O16 143°; hydrogen bond O17-H···O8 1.68 Å | 0.0
- 2: C1-O2-C3-C4 161°; N5-N6-C7-O8 -159°; N6-C7-N9-C10 174°; C7-N9-C10-C11 133°; N6-C14-C15-O16 29°; hydrogen bond N5-H···O16 2.30 Å | 9.8
- 3: C1-O2-C3-C4 93°; N5-N6-C7-O8 -161°; N6-C7-N9-C10 177°; C7-N9-C10-C11 -141°; N6-C14-C15-O16 -177° | 14.6
- 4: C1-O2-C3-C4 156°; N5-N6-C7-O8 158°; N6-C7-N9-C10 -173°; C7-N9-C10-C11 -144°; N6-C14-C15-O16 24°; hydrogen bond N5-H···O16 2.26 Å | 14.7
- 5: C1-O2-C3-C4 169°; N5-N6-C7-O8 168°; N6-C7-N9-C10 177°; C7-N9-C10-C11 -108°; N6-C14-C15-O16 -146° | 22.7